Vibrations of NC(=O)C(=O)c1ccc(NC(=O)c2cnncn2)cc1, C12H9N5O3, computed (gas phase, harmonic):

Harmonic vibrations (cm^-1): 21, 25, 38, 48, 62, 71, 117, 149, 166, 176, 264, 285, 306, 345, 358, 364, 377, 413, 434, 440, 474, 490, 530, 588, 607, 644, 656, 662, 687, 690, 728, 738, 762, 818, 821, 847, 855, 884, 918, 949, 990, 991, 993, 1002, 1011, 1038, 1065, 1100, 1127, 1140, 1161, 1202, 1258, 1264, 1277, 1318, 1325, 1338, 1353, 1397, 1443, 1470, 1544, 1563, 1577, 1594, 1605, 1634, 1652, 1713, 1758, 1770, 3176, 3209, 3213, 3227, 3246, 3255, 3559, 3598, 3741
Zero-point energy: 5.685 eV
Entropy at 298.15 K (vibrations below 60 cm^-1 counted as 60): 557.5 J/(mol K)
Rotational constants (GHz): 1.419, 0.113, 0.105